## Calculated effects of one substituent (gas phase, 298.15 K, machine-learned potential, ±2 kJ/mol)

### Bond dissociation enthalpy

substituent    molecule                 product                          bond dissociation enthalpy (kJ/mol)
H              CNC(=O)CC(=O)OO          C[N]C(=O)CC(=O)OO + [H]          455.2
hydroxymethyl  O=C(CC(=O)OO)NCCO        O=C(CC(=O)OO)[N]CCO + [H]        459.0
ethyl          CCCNC(=O)CC(=O)OO        CCC[N]C(=O)CC(=O)OO + [H]        459.1
dimethylamino  CN(C)CNC(=O)CC(=O)OO     CN(C)C[N]C(=O)CC(=O)OO + [H]     459.6
phenyl         O=C(CC(=O)OO)NCc1ccccc1  O=C(CC(=O)OO)[N]Cc1ccccc1 + [H]  459.8
ethynyl        C#CCNC(=O)CC(=O)OO       C#CC[N]C(=O)CC(=O)OO + [H]       460.3
amino          NCNC(=O)CC(=O)OO         NC[N]C(=O)CC(=O)OO + [H]         461.2

### Proton affinity

substituent    molecule            product                  proton affinity (kJ/mol)
cyano          N#CC(N)CCO          N#CC([NH3+])CCO          891.1
fluoromethyl   NC(CF)CCO           [NH3+]C(CF)CCO           941.9
chloromethyl   NC(CCl)CCO          [NH3+]C(CCl)CCO          943.6
H              NCCCO               [NH3+]CCCO               949.5
vinyl          C=CC(N)CCO          C=CC([NH3+])CCO          956.2
methyl         CC(N)CCO            CC([NH3+])CCO            958.5
hydroxymethyl  NC(CO)CCO           [NH3+]C(CO)CCO           969.6
carboxymethyl  NC(CCO)CC(=O)O      [NH3+]C(CCO)CC(=O)O      974.1
benzyl         NC(CCO)Cc1ccccc1    [NH3+]C(CCO)Cc1ccccc1    977.1
4-aminophenyl  Nc1ccc(C(N)CCO)cc1  Nc1ccc(C([NH3+])CCO)cc1  982.5
2-oxopropyl    CC(=O)CC(N)CCO      CC(=O)CC([NH3+])CCO      986.4

substituent      molecule                      product                           proton affinity (kJ/mol)
cyano            CC(=O)N1CCN(C#N)CC1           CC(=O)N1CC[NH+](C#N)CC1           790.6
nitro            CC(=O)N1CCN([N+](=O)[O-])CC1  CC(=O)N1CC[NH+]([N+](=O)[O-])CC1  810.3
trifluoromethyl  CC(=O)N1CCN(C(F)(F)F)CC1      CC(=O)N1CC[NH+](C(F)(F)F)CC1      841.3
bromo            CC(=O)N1CCN(Br)CC1            CC(=O)N1CC[NH+](Br)CC1            880.4
methoxy          CON1CCN(C(C)=O)CC1            CO[NH+]1CCN(C(C)=O)CC1            903.9
vinyl            C=CN1CCN(C(C)=O)CC1           C=C[NH+]1CCN(C(C)=O)CC1           911.2
acetoxy          CC(=O)ON1CCN(C(C)=O)CC1       CC(=O)O[NH+]1CCN(C(C)=O)CC1       916.4
amino            CC(=O)N1CCN(N)CC1             CC(=O)N1CC[NH+](N)CC1             916.7
acetamido        CC(=O)NN1CCN(C(C)=O)CC1       CC(=O)N[NH+]1CCN(C(C)=O)CC1       923.1
methyl           CC(=O)N1CCN(C)CC1             CC(=O)N1CC[NH+](C)CC1             939.0
cyclopropyl      CC(=O)N1CCN(C2CC2)CC1         CC(=O)N1CC[NH+](C2CC2)CC1         939.4
benzyl           CC(=O)N1CCN(Cc2ccccc2)CC1     CC(=O)N1CC[NH+](Cc2ccccc2)CC1     956.5